Proton affinities, calculated (isolated molecules, 298.15 K, ±0.5 kcal/mol):

NC(=O)N1CCCOC1:

ion formed: atom, proton affinity (kcal/mol)
- NC(=[OH+])N1CCCOC1: O, 215.4

COCCOC(=O)O:

- COCCOC(O)=[OH+]: O, 208.0
- C[OH+]CCOC(=O)O: O, 207.8